**Computed proton affinities (isolated molecules, 298.15 K, ±0.5 kcal/mol)**

CC1CCC=C1CCO:

{"ion_formed": "CC1CCC=C1CC[OH2+]", "atom": "O", "proton_affinity_kcal_per_mol": 196.7}

N#Cc1cncc(CCCC2CCCOC2)n1:

{"ion_formed": "N#Cc1cncc(CCCC2CCC[OH+]C2)n1", "atom": "O", "proton_affinity_kcal_per_mol": 212.7}
{"ion_formed": "N#Cc1c[nH+]cc(CCCC2CCCOC2)n1", "atom": "N", "proton_affinity_kcal_per_mol": 203.9}
{"ion_formed": "[NH+]#Cc1cncc(CCCC2CCCOC2)n1", "atom": "N", "proton_affinity_kcal_per_mol": 192.8}

NC(=O)C1CCCCC1Br:

{"ion_formed": "NC(=[OH+])C1CCCCC1Br", "atom": "O", "proton_affinity_kcal_per_mol": 211.8}

NC(=O)CC(=O)C=CCCl:

{"ion_formed": "NC(=[OH+])CC(=O)C=CCCl", "atom": "O", "proton_affinity_kcal_per_mol": 217.3}

CC(=O)c1nc2ccc(C(C)(C)C)cc2[nH]1:

{"ion_formed": "CC(=O)c1[nH]c2cc(C(C)(C)C)ccc2[nH+]1", "atom": "N", "proton_affinity_kcal_per_mol": 225.1}

CSCC(Cl)C(F)F:

{"ion_formed": "C[SH+]CC(Cl)C(F)F", "atom": "S", "proton_affinity_kcal_per_mol": 197.5}